Computed bonds broken and formed (isolated molecules, 298.15 K, bond dissociation enthalpies in kJ/mol, machine-learned potential, ±2 kJ/mol):

c1ccc(Cc2ccccn2)cc1 + C → CCc1ccccn1 + c1ccccc1
Broken: C-C in c1ccc(Cc2ccccn2)cc1 384.3, C-H in C 438.0
Formed: C-C in CCc1ccccn1 330.5, C-H in c1ccccc1 471.0
ΔH = 822.3 - 801.5 = 20.8 kJ/mol